Bond strengths (calculated, gas phase, 298.15 K, from a machine-learned potential, ±0.02 eV)

NC1(C=NO)CC1

bond,radicals formed,bond dissociation enthalpy (eV)
C-H,NC1(C=NO)[CH]C1 + [H],4.772
C-H,NC1([C]=NO)CC1 + [H],4.526
C-C,N[C]1CC1 + [CH]=NO,4.320
N-H,[NH]C1(C=NO)CC1 + [H],4.201
C-N,[NH2] + ON=C[C]1CC1,3.716
O-H,NC1(C=N[O])CC1 + [H],3.676
N-O,[N]=CC1(N)CC1 + [OH],2.678

NC1(CCO)CCC1

bond,radicals formed,bond dissociation enthalpy (eV)
O-H,NC1(CC[O])CCC1 + [H],4.626
C-H,NC1([CH]CO)CCC1 + [H],4.337
N-H,[NH]C1(CCO)CCC1 + [H],4.335
C-H,NC1(CCO)[CH]CC1 + [H],4.326
C-H,NC1(CCO)C[CH]C1 + [H],4.303
C-O,[CH2]CC1(N)CCC1 + [OH],4.141
C-H,NC1(C[CH]O)CCC1 + [H],4.026
C-N,[NH2] + OCC[C]1CCC1,3.875
C-C,[CH2]C1(N)CCC1 + [CH2]O,3.836
C-C,N[C]1CCC1 + [CH2]CO,3.758

NC1(Cl)CCC1

bond,radicals formed,bond dissociation enthalpy (eV)
N-H,[NH]C1(Cl)CCC1 + [H],4.458
C-H,NC1(Cl)C[CH]C1 + [H],4.394
C-H,NC1(Cl)[CH]CC1 + [H],4.380
C-N,[NH2] + Cl[C]1CCC1,3.922
C-Cl,N[C]1CCC1 + [Cl],3.676

NC1(Cl)CCCC1

bond,radicals formed,bond dissociation enthalpy (eV)
N-H,[NH]C1(Cl)CCCC1 + [H],4.474
C-H,NC1(Cl)C[CH]CC1 + [H],4.211
C-H,NC1(Cl)[CH]CCC1 + [H],4.176
C-N,[NH2] + Cl[C]1CCCC1,3.828
C-Cl,N[C]1CCCC1 + [Cl],3.600

NC1(N)CCCCO1

bond,radicals formed,bond dissociation enthalpy (eV)
N-H,[NH]C1(N)CCCCO1 + [H],4.434
C-H,NC1(N)[CH]CCCO1 + [H],4.378
C-H,NC1(N)CC[CH]CO1 + [H],4.344
C-H,NC1(N)C[CH]CCO1 + [H],4.320
C-H,NC1(N)CCC[CH]O1 + [H],4.193
C-N,[NH2] + N[C]1CCCCO1,3.803

NC1(O)CCC2CCC21

bond,radicals formed,bond dissociation enthalpy (eV)
O-H,NC1([O])CCC2CCC21 + [H],4.548
C-H,NC1(O)CCC2CC[C]21 + [H],4.472
C-H,NC1(O)CC[C]2CCC21 + [H],4.443
N-H,[NH]C1(O)CCC2CCC21 + [H],4.384
C-H,NC1(O)[CH]CC2CCC21 + [H],4.351
C-H,NC1(O)CCC2[CH]CC21 + [H],4.296
C-H,NC1(O)CCC2C[CH]C21 + [H],4.248
C-H,NC1(O)C[CH]C2CCC21 + [H],4.227
C-O,N[C]1CCC2CCC12 + [OH],4.068
C-N,[NH2] + O[C]1CCC2CCC12,3.815